## Bonds broken and formed, calculated (isolated molecules, 298.15 K, bond dissociation enthalpies in kJ/mol, from a machine-learned potential, ±2 kJ/mol)

COC(=O)COC(=O)C(O)C(N)=O + S -> COC(=O)COC(=O)C(O)S + NC=O; broken C-C in COC(=O)COC(=O)C(O)C(N)=O 309, S-H in S 380; formed C-S in COC(=O)COC(=O)C(O)S 248, C-H in NC=O 393; ΔH 689 - 641 = 48 kJ/mol

COC(=O)COC(=O)C(O)C=O + C -> CC(O)C=O + COC(=O)COC=O; broken C-C in COC(=O)COC(=O)C(O)C=O 302, C-H in C 438; formed C-C in CC(O)C=O 298, C-H in COC(=O)COC=O 420; ΔH 740 - 718 = 22 kJ/mol

COC(=O)COC(=O)C(O)CN + [H][H] -> COC(C)=O + NCC(O)C(=O)O; broken C-O in COC(=O)COC(=O)C(O)CN 347, H-H in [H][H] 435; formed C-H in COC(C)=O 412, O-H in NCC(O)C(=O)O 466; ΔH 782 - 878 = -96 kJ/mol